**Isomers, computed (isolated molecules, 298.15 K)**

**C5H5F3O2S (±0.009 eV)**

isomer: relative enthalpy (eV)
- O=C1OC[C@H](S)[C@H]1C(F)(F)F: 0.000
- O=C1OC[C@H](S)[C@@H]1C(F)(F)F: 0.095

**C9H18FNSi (±0.01 eV)**

- C=C[C@H](CF)N/C=C/[Si](C)(C)C: 0.000
- C=C[C@H](CF)N/C=C\[Si](C)(C)C: 0.063

**C7H9NO2 (±0.009 eV)**

- C=CC/C=C/C=C/[N+](=O)[O-]: 0.000
- C=CC/C=C/C=C\[N+](=O)[O-]: 0.092
- C=CC/C=C\C=C/[N+](=O)[O-]: 0.177
- C=CC/C=C\C=C\[N+](=O)[O-]: 0.062

**C12H22OSi (±0.03 eV)**

- C=CC[C@H](C=C)OC/C=C/[Si](C)(C)C: 0.151
- C=C(CO/C=C/C1CCC1)[Si](C)(C)C: 0.200
- C=C[C@H](OC/C=C/[Si](C)(C)C)C(=C)C: 0.000
- C=C[C@H](OC/C=C/C1CC1)[Si](C)(C)C: 0.475

**C9H6FNO (±0.02 eV)**

- Fc1ccc(-c2ccno2)cc1: 1.332
- N#Cc1cccc(C(=O)CF)c1: 0.496
- Oc1cnc2c(F)cccc2c1: 0.000
- Fc1ccc(-c2cnco2)cc1: 0.350

**C11H12F2 (±0.02 eV)**

- FC(F)Cc1cccc(C2CC2)c1: 0.000
- FC(F)c1cccc(C2CCC2)c1: 0.078

**C11H9ClF2O2 (±0.03 eV)**

- O=C1OC[C@H](c2ccc(Cl)cc2)[C@H]1C(F)F: 0.000
- O=C(/C=C/c1ccc(Cl)cc1)OCC(F)F: 0.489
- O=C(CCC(=O)C(F)F)c1ccc(Cl)cc1: 0.514

**C12H12O3 (±0.03 eV)**

- COCc1ccc(Oc2ccccc2)o1: 1.690
- CCc1ccc2cc(C(=O)OC)oc2c1: 0.000
- C#CCC[C@H](Oc1ccccc1)C(=O)O: 1.593
- O[C@H](Cc1ccco1)Oc1ccccc1: 0.817